Bonds broken and formed (calculated, gas phase, 298.15 K, bond dissociation enthalpies in kcal/mol, ±0.6 kcal/mol)

CC(=O)c1coc([N+](=O)[O-])n1 + CCl -> C[N+](=O)[O-] + CC(=O)c1coc(Cl)n1
Broken: N-C in CC(=O)c1coc([N+](=O)[O-])n1 67.7, C-Cl in CCl 83.6
Formed: N-C in C[N+](=O)[O-] 60.5, C-Cl in CC(=O)c1coc(Cl)n1 99.5
ΔH = 151.3 - 160.0 = -8.7 kcal/mol